Conformers, computed (gas phase, atoms numbered as in the SMILES, hydrogens last, ±0.1 kcal/mol)

**C[C@@H]1C[C@@H](Sc2ccnnc2)C[C@H]2N[C@H](O)N(C)[C@@]2(Cl)[C@@H]1C(F)F**

conformer  shape                                                                             energy above the lowest (kcal/mol)
1          C3-C4-S5-C6 -70°; C4-S5-C6-C7 -14°; N14-C15-O16-H40 -42°; C19-C21-C22-F23 140°    0.00
2          C3-C4-S5-C6 87°; C4-S5-C6-C7 148°; N14-C15-O16-H40 -44°; C19-C21-C22-F23 49°      4.02
3          C3-C4-S5-C6 -54°; C4-S5-C6-C7 134°; N14-C15-O16-H40 -64°; C19-C21-C22-F23 91°     4.94
4          C3-C4-S5-C6 -66°; C4-S5-C6-C7 163°; N14-C15-O16-H40 -44°; C19-C21-C22-F23 -82°    5.76
5          C3-C4-S5-C6 -176°; C4-S5-C6-C7 -163°; N14-C15-O16-H40 -67°; C19-C21-C22-F23 166°  6.10

**C[C@@H]1C[C@@H]([N+](=O)[O-])[C@@H](B(O)O)[C@H]1C(F)F**

conformer  shape                                                                                             energy above the lowest (kcal/mol)
1          C3-C4-N5-O6 -69°; C4-C8-B9-O10 55°; C8-B9-O10-H24 179°; C8-B9-O11-H25 7°; C8-C12-C13-F14 -177°    0.00
2          C3-C4-N5-O6 141°; C4-C8-B9-O10 37°; C8-B9-O10-H24 -179°; C8-B9-O11-H25 -1°; C8-C12-C13-F14 -56°   0.62
3          C3-C4-N5-O6 83°; C4-C8-B9-O10 71°; C8-B9-O10-H24 -179°; C8-B9-O11-H25 -180°; C8-C12-C13-F14 -57°  2.54
4          C3-C4-N5-O6 133°; C4-C8-B9-O10 38°; C8-B9-O10-H24 -179°; C8-B9-O11-H25 -178°; C8-C12-C13-F14 69°  2.97

**C[C@@H]1C[C@@H]([N+](=O)[O-])[C@H](B(O)O)[C@@H]1C(F)F**

conformer  shape                                                                                              energy above the lowest (kcal/mol)
1          C3-C4-N5-O6 -118°; C4-C8-B9-O10 163°; C8-B9-O10-H24 178°; C8-B9-O11-H25 179°; C8-C12-C13-F14 60°   0.00
2          C3-C4-N5-O6 -42°; C4-C8-B9-O10 -17°; C8-B9-O10-H24 179°; C8-B9-O11-H25 179°; C8-C12-C13-F14 60°    0.09
3          C3-C4-N5-O6 -123°; C4-C8-B9-O10 -15°; C8-B9-O10-H24 179°; C8-B9-O11-H25 178°; C8-C12-C13-F14 172°  1.01
4          C3-C4-N5-O6 27°; C4-C8-B9-O10 -29°; C8-B9-O10-H24 180°; C8-B9-O11-H25 176°; C8-C12-C13-F14 177°    1.75
5          C3-C4-N5-O6 142°; C4-C8-B9-O10 -48°; C8-B9-O10-H24 -13°; C8-B9-O11-H25 -6°; C8-C12-C13-F14 69°     2.27